Conformers (calculated, gas phase, atoms numbered as in the SMILES, hydrogens last, machine-learned potential, ±0.1 kcal/mol)

O=C(Oc1cccc(CNc2ccnnc2)c1)c1ccccc1:

conformer: shape | relative energy (kcal/mol)
- 1: O1-C2-O3-C4 2°; C2-O3-C4-C5 -114°; C7-C8-C9-N10 176°; C8-C9-N10-C11 -80°; C9-N10-C11-C12 18° | 0.00
- 2: O1-C2-O3-C4 -2°; C2-O3-C4-C5 122°; C7-C8-C9-N10 -127°; C8-C9-N10-C11 178°; C9-N10-C11-C12 12° | 0.33
- 3: O1-C2-O3-C4 0°; C2-O3-C4-C5 117°; C7-C8-C9-N10 -128°; C8-C9-N10-C11 177°; C9-N10-C11-C12 12° | 0.35
- 4: O1-C2-O3-C4 0°; C2-O3-C4-C5 127°; C7-C8-C9-N10 -83°; C8-C9-N10-C11 -177°; C9-N10-C11-C12 -12° | 0.53
- 5: O1-C2-O3-C4 0°; C2-O3-C4-C5 -121°; C7-C8-C9-N10 -73°; C8-C9-N10-C11 -177°; C9-N10-C11-C12 -14° | 0.79

C[Si](C)(C)C=C=CCC#N:

- 1: C1-Si2-C5-C6 -1°; C6-C7-C8-C9 -116° | 0.00
- 2: C1-Si2-C5-C6 -125°; C6-C7-C8-C9 -116° | 0.00
- 3: C1-Si2-C5-C6 -65°; C6-C7-C8-C9 -120° | 1.06
- 4: C1-Si2-C5-C6 -64°; C6-C7-C8-C9 119° | 1.09

CCNCc1ccc(C(=O)O)cc1OC(F)(F)F:

- 1: C1-C2-N3-C4 176°; C2-N3-C4-C5 177°; N3-C4-C5-C6 -24°; C7-C8-C9-O10 0°; C8-C9-O11-H29 180° | 0.00
- 2: C1-C2-N3-C4 179°; C2-N3-C4-C5 -58°; N3-C4-C5-C6 107°; C7-C8-C9-O10 179°; C8-C9-O11-H29 -180° | 0.24
- 3: C1-C2-N3-C4 72°; C2-N3-C4-C5 56°; N3-C4-C5-C6 -108°; C7-C8-C9-O10 1°; C8-C9-O11-H29 180° | 0.44
- 4: C1-C2-N3-C4 72°; C2-N3-C4-C5 56°; N3-C4-C5-C6 -108°; C7-C8-C9-O10 -179°; C8-C9-O11-H29 -180° | 0.49
- 5: C1-C2-N3-C4 176°; C2-N3-C4-C5 70°; N3-C4-C5-C6 -112°; C7-C8-C9-O10 -179°; C8-C9-O11-H29 180° | 0.93

CC(=O)C/C=C/[C@H](C=O)CF:

- 1: C1-C2-C4-C5 179°; C2-C4-C5-C6 -124°; C5-C6-C7-C8 -108°; C6-C7-C8-O9 -118°; C6-C7-C10-F11 -63° | 0.00
- 2: C1-C2-C4-C5 81°; C2-C4-C5-C6 -110°; C5-C6-C7-C8 -117°; C6-C7-C8-O9 9°; C6-C7-C10-F11 62° | 0.58
- 3: C1-C2-C4-C5 -175°; C2-C4-C5-C6 126°; C5-C6-C7-C8 -138°; C6-C7-C8-O9 -9°; C6-C7-C10-F11 -180° | 0.72
- 4: C1-C2-C4-C5 -94°; C2-C4-C5-C6 114°; C5-C6-C7-C8 -107°; C6-C7-C8-O9 -141°; C6-C7-C10-F11 53° | 0.92
- 5: C1-C2-C4-C5 164°; C2-C4-C5-C6 -130°; C5-C6-C7-C8 23°; C6-C7-C8-O9 -125°; C6-C7-C10-F11 -60° | 0.94